Proton affinities, calculated (gas phase, 298.15 K, ±0.02 eV)

CCOC1CCNCN1

| ion formed | atom | proton affinity (eV) |
| --- | --- | --- |
| CCOC1CC[NH2+]CN1 | N | 9.891 |
| CCOC1CCNC[NH2+]1 | N | 9.837 |

C=COC(C=CCCl)OC(F)(F)F

| ion formed | atom | proton affinity (eV) |
| --- | --- | --- |
| C=C[OH+]C(C=CCCl)OC(F)(F)F | O | 7.983 |

BCC=O

| ion formed | atom | proton affinity (eV) |
| --- | --- | --- |
| BCC=[OH+] | O | 8.190 |

O=CC1C=CCOO1

| ion formed | atom | proton affinity (eV) |
| --- | --- | --- |
| [OH+]=CC1C=CCOO1 | O | 8.305 |
| O=CC1C=CCO[OH+]1 | O | 7.950 |

COCC#CCN(C)C

| ion formed | atom | proton affinity (eV) |
| --- | --- | --- |
| COCC#CC[NH+](C)C | N | 9.887 |
| C[OH+]CC#CCN(C)C | O | 8.435 |

COOCSC

| ion formed | atom | proton affinity (eV) |
| --- | --- | --- |
| COOC[SH+]C | S | 8.715 |
| C[OH+]OCSC | O | 8.228 |
| CO[OH+]CSC | O | 8.016 |

CS(=O)(=O)c1cnc(C(F)(F)F)nc1

| ion formed | atom | proton affinity (eV) |
| --- | --- | --- |
| CS(=O)(=O)c1cnc(C(F)(F)F)[nH+]c1 | N | 8.562 |
| CS(=O)(=[OH+])c1cnc(C(F)(F)F)nc1 | O | 7.856 |

CCCC(=O)c1cccc(C2CC2)c1

| ion formed | atom | proton affinity (eV) |
| --- | --- | --- |
| CCCC(=[OH+])c1cccc(C2CC2)c1 | O | 9.064 |

CCCc1ccncc1CC

| ion formed | atom | proton affinity (eV) |
| --- | --- | --- |
| CCCc1cc[nH+]cc1CC | N | 10.032 |

O=C1CCC(C2CC2)N1

| ion formed | atom | proton affinity (eV) |
| --- | --- | --- |
| [OH+]=C1CCC(C2CC2)N1 | O | 9.385 |

NCC#CCF

| ion formed | atom | proton affinity (eV) |
| --- | --- | --- |
| [NH3+]CC#CCF | N | 9.177 |